## Isomers of C10H11NOS (calculated, gas phase, 298.15 K, ±1 kJ/mol)

isomer: enthalpy above the lowest of these (kJ/mol)
- C=CCCC(=O)/N=C/c1cccs1: 0
- C=CCCC(=O)/N=C\c1cccs1: 14